## Isomers (calculated, gas phase, 298.15 K)

### C5H7F3 (±0.18 kcal/mol)

isomer           relative enthalpy (kcal/mol)
CC/C=C/C(F)(F)F  0.0
CC/C=C\C(F)(F)F  2.3

### C12H17N5OS (±0.3 kcal/mol)

isomer                                        relative enthalpy (kcal/mol)
CS[C@@H]1CCCN(C#N)[C@H](CC(=O)c2c[nH]nn2)C1   0.1
CS[C@@H]1CCCN(C#N)[C@@H](CC(=O)c2c[nH]nn2)C1  0.0

### C11H14N2O (±0.2 kcal/mol)

isomer                             relative enthalpy (kcal/mol)
NC(=O)[C@@H]1CC[C@@H](c2ccncc2)C1  0.9
NC(=O)[C@@H]1CC[C@H](c2ccncc2)C1   0.0

### C15H25BN2O4S (±0.3 kcal/mol)

isomer                                                relative enthalpy (kcal/mol)
CO[C@@H]1NC[C@H](S[C@H](B(O)OC(C)(C)C)c2ccccn2)CO1    1.6
CO[C@@H]1NC[C@@H](S[C@H](B(O)OC(C)(C)C)c2ccccn2)CO1   2.7
CO[C@@H]1NC[C@H](S[C@@H](B(O)OC(C)(C)C)c2ccccn2)CO1   3.0
CO[C@@H]1NC[C@@H](S[C@@H](B(O)OC(C)(C)C)c2ccccn2)CO1  0.0

### C10H13NO2 (±0.6 kcal/mol)

isomer                                   relative enthalpy (kcal/mol)
CC(C)(C)c1cnccc1C(=O)O                   9.0
COC(=O)c1ccccc1N(C)C                     26.5
CC#C/C=N\OC(=O)CC1CCC1                   106.2
O=C(CO)NCCc1ccccc1                       9.0
CC(=O)[C@@H](O)Cc1ccc(N)cc1              13.6
C#CC/C=C\O[C@@H](C=C)NC(C)=O             81.9
N#CC/C(O)=C/C(=O)CC1CCC1                 42.1
Nc1ccc(COC[C@@H]2CO2)cc1                 55.9
COc1ccc(CC(=N)CO)cc1                     35.2
CO/C(C)=N/COc1ccccc1                     37.1
NC(=O)C[C@@H](O)Cc1ccccc1                0.0
O=[N+]([O-])[C@H]1C=C[C@@H](C2CCC2)C=C1  114.8

### C19H28N2O (±0.3 kcal/mol)

isomer                                        relative enthalpy (kcal/mol)
CC(=O)N1CCCC[C@@]1(C)/C=N\c1cccc(C(C)(C)C)c1  6.2
CC(=O)N1CCCC[C@@]1(C)/C=N/c1cccc(C(C)(C)C)c1  0.0

### C7H14O2 (±0.19 kcal/mol)

isomer          relative enthalpy (kcal/mol)
COO/C=C/CC(C)C  0.0
COO/C=C\CC(C)C  0.1

### C12H13NO2S (±0.3 kcal/mol)

isomer                                relative enthalpy (kcal/mol)
O=C[C@@H]1Cc2ccc(/C=N/O)cc2C[C@H]1S   0.2
O=C[C@@H]1Cc2ccc(/C=N\O)cc2C[C@@H]1S  2.0
O=C[C@@H]1Cc2ccc(/C=N/O)cc2C[C@@H]1S  0.0
O=C[C@@H]1Cc2ccc(/C=N\O)cc2C[C@H]1S   2.3